Bond strengths, calculated (gas phase, 298.15 K, ±1.7 kJ/mol)

**OCC(Cl)C1CO1**

{"bond": "C-Cl", "radicals_formed": "OC[CH]C1CO1 + chlorine atom, [Cl]", "bond_dissociation_enthalpy_kj_per_mol": 350}
{"bond": "C-C", "radicals_formed": "[CH2]O + Cl[CH]C1CO1", "bond_dissociation_enthalpy_kj_per_mol": 357}
{"bond": "C-O", "radicals_formed": "hydroxyl radical, [OH] + [CH2]C(Cl)C1CO1", "bond_dissociation_enthalpy_kj_per_mol": 398}
{"bond": "C-C", "radicals_formed": "OC[CH]Cl + [CH]1CO1", "bond_dissociation_enthalpy_kj_per_mol": 399}
{"bond": "C-H", "radicals_formed": "O[CH]C(Cl)C1CO1 + hydrogen atom, [H]", "bond_dissociation_enthalpy_kj_per_mol": 400}
{"bond": "C-H", "radicals_formed": "OC[C](Cl)C1CO1 + hydrogen atom, [H]", "bond_dissociation_enthalpy_kj_per_mol": 402}
{"bond": "C-H", "radicals_formed": "OCC(Cl)[C]1CO1 + hydrogen atom, [H]", "bond_dissociation_enthalpy_kj_per_mol": 428}
{"bond": "C-H", "radicals_formed": "OCC(Cl)C1[CH]O1 + hydrogen atom, [H]", "bond_dissociation_enthalpy_kj_per_mol": 437}
{"bond": "O-H", "radicals_formed": "[O]CC(Cl)C1CO1 + hydrogen atom, [H]", "bond_dissociation_enthalpy_kj_per_mol": 448}

**OCC(Cl)Cl**

{"bond": "C-Cl", "radicals_formed": "OC[CH]Cl + chlorine atom, [Cl]", "bond_dissociation_enthalpy_kj_per_mol": 339}
{"bond": "C-C", "radicals_formed": "[CH2]O + Cl[CH]Cl", "bond_dissociation_enthalpy_kj_per_mol": 358}
{"bond": "C-H", "radicals_formed": "O[CH]C(Cl)Cl + hydrogen atom, [H]", "bond_dissociation_enthalpy_kj_per_mol": 396}
{"bond": "C-O", "radicals_formed": "hydroxyl radical, [OH] + [CH2]C(Cl)Cl", "bond_dissociation_enthalpy_kj_per_mol": 401}
{"bond": "C-H", "radicals_formed": "OC[C](Cl)Cl + hydrogen atom, [H]", "bond_dissociation_enthalpy_kj_per_mol": 405}
{"bond": "O-H", "radicals_formed": "[O]CC(Cl)Cl + hydrogen atom, [H]", "bond_dissociation_enthalpy_kj_per_mol": 450}

**OCC(O)Cl**

{"bond": "C-Cl", "radicals_formed": "O[CH]CO + chlorine atom, [Cl]", "bond_dissociation_enthalpy_kj_per_mol": 353}
{"bond": "C-C", "radicals_formed": "[CH2]O + O[CH]Cl", "bond_dissociation_enthalpy_kj_per_mol": 366}
{"bond": "C-H", "radicals_formed": "O[CH]C(O)Cl + hydrogen atom, [H]", "bond_dissociation_enthalpy_kj_per_mol": 398}
{"bond": "C-O", "radicals_formed": "hydroxyl radical, [OH] + [CH2]C(O)Cl", "bond_dissociation_enthalpy_kj_per_mol": 405}
{"bond": "C-H", "radicals_formed": "OC[C](O)Cl + hydrogen atom, [H]", "bond_dissociation_enthalpy_kj_per_mol": 409}
{"bond": "C-O", "radicals_formed": "OC[CH]Cl + hydroxyl radical, [OH]", "bond_dissociation_enthalpy_kj_per_mol": 414}
{"bond": "O-H", "radicals_formed": "[O]C(Cl)CO + hydrogen atom, [H]", "bond_dissociation_enthalpy_kj_per_mol": 448}
{"bond": "O-H", "radicals_formed": "[O]CC(O)Cl + hydrogen atom, [H]", "bond_dissociation_enthalpy_kj_per_mol": 452}